# Vibrations, calculated (isolated molecules, harmonic)

## C=C[C@H](CN)O/C=C\CC, C8H15NO

Harmonic vibrations (cm^-1): 15, 31, 75, 75, 104, 141, 215, 227, 263, 276, 301, 316, 394, 471, 514, 539, 641, 695, 749, 797, 846, 880, 903, 933, 940, 950, 1018, 1030, 1041, 1067, 1097, 1111, 1132, 1170, 1179, 1229, 1278, 1302, 1306, 1316, 1344, 1354, 1398, 1401, 1411, 1443, 1465, 1487, 1495, 1506, 1513, 1669, 1693, 1723, 2996, 3036, 3036, 3050, 3092, 3103, 3115, 3119, 3142, 3159, 3159, 3184, 3236, 3502, 3587
Zero-point energy: 580 kJ/mol
Entropy at 298.15 K (vibrations below 60 cm^-1 counted as 60): 460.7 J/(mol K)
Rotational constants (GHz): 1.699, 0.702, 0.566

## C=C[C@H](CN)O/C=C/CN, C7H14N2O

Harmonic vibrations (cm^-1): 38, 49, 100, 106, 123, 137, 216, 227, 254, 282, 306, 347, 400, 411, 510, 540, 612, 680, 817, 860, 862, 881, 904, 946, 952, 984, 1008, 1019, 1064, 1075, 1093, 1118, 1144, 1190, 1213, 1234, 1279, 1298, 1315, 1345, 1351, 1383, 1392, 1406, 1437, 1452, 1496, 1505, 1654, 1665, 1694, 1723, 2998, 3012, 3043, 3086, 3086, 3144, 3150, 3161, 3162, 3252, 3494, 3510, 3578, 3596
Zero-point energy: 552 kJ/mol
Entropy at 298.15 K (vibrations below 60 cm^-1 counted as 60): 454.3 J/(mol K)
Rotational constants (GHz): 2.016, 0.620, 0.497

## C=C[C@H](CN)O/C=C/OC(F)(F)F, C7H10F3NO2

Harmonic vibrations (cm^-1): 19, 42, 56, 70, 95, 126, 156, 200, 219, 273, 298, 320, 333, 369, 442, 468, 487, 523, 578, 629, 673, 685, 722, 792, 836, 866, 904, 946, 954, 959, 1014, 1019, 1076, 1145, 1159, 1176, 1206, 1210, 1238, 1259, 1286, 1307, 1315, 1338, 1343, 1351, 1374, 1439, 1464, 1505, 1654, 1694, 1724, 2991, 3039, 3096, 3141, 3164, 3216, 3239, 3256, 3516, 3602
Zero-point energy: 458 kJ/mol
Entropy at 298.15 K (vibrations below 60 cm^-1 counted as 60): 491.9 J/(mol K)
Rotational constants (GHz): 1.621, 0.348, 0.313

## C=C[C@H](CN)O/C=C\Oc1ccccc1, C12H15NO2

Harmonic vibrations (cm^-1): 16, 44, 60, 75, 88, 114, 124, 179, 208, 234, 276, 292, 330, 388, 400, 418, 474, 494, 506, 526, 600, 622, 686, 703, 756, 758, 775, 825, 840, 872, 888, 900, 913, 939, 954, 981, 998, 1016, 1020, 1026, 1042, 1055, 1096, 1100, 1119, 1154, 1170, 1176, 1184, 1223, 1243, 1302, 1309, 1318, 1326, 1348, 1351, 1394, 1402, 1416, 1465, 1485, 1490, 1529, 1639, 1647, 1666, 1692, 1718, 3006, 3046, 3097, 3141, 3156, 3178, 3181, 3192, 3204, 3209, 3214, 3225, 3236, 3499, 3579
Zero-point energy: 655 kJ/mol
Entropy at 298.15 K (vibrations below 60 cm^-1 counted as 60): 510.5 J/(mol K)
Rotational constants (GHz): 0.977, 0.428, 0.349